**Reaction enthalpies from bond strengths, calculated (gas phase, 298.15 K, bond dissociation enthalpies in kcal/mol, from a machine-learned potential, ±0.5 kcal/mol)**

COC(=O)C=[N+]=[N-] + OO → COO + [N-]=[N+]=CC(=O)O
Broken: O-C in COC(=O)C=[N+]=[N-] 97.1, O-O in OO 50.1
Formed: O-O in COO 44.1, C-O in [N-]=[N+]=CC(=O)O 106.4
ΔH = 147.2 - 150.5 = -3.3 kcal/mol

CN(CCF)C(=O)CBr + N → CN + O=C(CBr)NCCF
Broken: C-N in CN(CCF)C(=O)CBr 90.5, N-H in N 107.2
Formed: C-N in CN 84.2, N-H in O=C(CBr)NCCF 110.8
ΔH = 197.7 - 195.0 = 2.7 kcal/mol